## Reaction thermochemistry, computed (gas phase, 298.15 K, ±0.7 kcal/mol)

reaction,type,heat of reaction (kcal/mol)
NC(=O)C1CCC(C(=O)O)C1 + C -> CC1CCC(C(N)=O)C1 + O=CO,exchange of groups with methane,11.3
NC(=O)C1CCC(C(=O)O)C1 -> NC(=O)C1CCCC1 + O=C=O,loss of carbon dioxide,-3.0
NC(=O)C1CCC(C(=O)O)C1 + ClCl -> NC(=O)C1CCC(Cl)(C(=O)O)C1 + Cl,chlorination of a saturated carbon,-26.7
NC(=O)C1CCC(C(=O)O)C1 + C -> CC1CCC(C(=O)O)C1 + NC=O,exchange of groups with methane,10.2
NC(=O)C1CCC(C(=O)O)C1 + CO -> COC(=O)C1CCC(C(N)=O)C1 + O,esterification with methanol,-5.2
NC(=O)C1CCC(C(=O)O)C1 + O -> N + O=C(O)C1CCC(C(=O)O)C1,hydrolysis of the C(=O)-N bond,2.5
NC(=O)C1CCC(C(=O)O)C1 + CN -> CNC(=O)C1CCC(C(N)=O)C1 + O,condensation of the acid with methylamine,-7.7
NC(=O)C1CCC(C(=O)O)C1 + ClCl -> NC(=O)C1CC(Cl)C(C(=O)O)C1 + Cl,chlorination of a saturated carbon,-29.1